Calculated positions (Å), relaxed molecules. Atoms in no particular order

29
C11H14O3S
C 1.454 1.332 -2.434
H -3.703 -0.185 1.409
C -2.567 1.115 2.703
H -0.178 -2.753 0.819
H -1.226 -3.250 -0.519
S -0.691 -0.365 -1.858
H 2.793 -0.837 -1.425
O 3.245 0.013 -1.433
C 0.645 0.154 -2.963
H 0.786 2.169 -2.216
C -0.198 0.727 2.731
O -1.884 -1.622 0.440
C 2.271 1.009 -1.194
H 1.607 0.721 -0.372
H -3.433 1.665 3.042
H 0.532 -0.847 1.480
H 0.149 0.414 -3.896
C -1.298 1.444 3.178
H -1.174 2.249 3.886
H 0.792 0.974 3.089
H 2.137 1.650 -3.224
C 0.102 -1.672 -0.997
H 2.809 1.902 -0.879
C -1.618 -0.629 1.349
C -0.799 -2.392 -0.002
C -2.729 0.084 1.792
C -0.345 -0.313 1.814
O 1.244 -2.040 -1.175
H 1.276 -0.716 -3.143

Bonds of each atom but hydrogen, with their lengths:
C1: C9 1.524, H10 1.093, C13 1.520, H21 1.092
C3: H15 1.080, C18 1.394, C26 1.385
S6: C9 1.810, C22 1.755
O8: H7 0.963, C13 1.413
C9: C1 1.524, S6 1.810, H17 1.088, H29 1.090
C11: C18 1.387, H20 1.081, C27 1.394
O12: C24 1.372, C25 1.402
C13: C1 1.520, O8 1.413, H14 1.095, H23 1.089
C18: C3 1.394, C11 1.387, H19 1.079
C22: S6 1.755, C25 1.523, O28 1.213
C24: O12 1.372, C26 1.392, C27 1.392
C25: H4 1.091, H5 1.089, O12 1.402, C22 1.523
C26: H2 1.081, C3 1.385, C24 1.392
C27: C11 1.394, H16 1.080, C24 1.392
O28: C22 1.213

Double bond: C22=O28
Aromatic bonds: C3:C18, C3:C26, C11:C18, C11:C27, C24:C26, C24:C27

SMILES: O=C(COc1ccccc1)SCCCO

Atoms in the order of the SMILES: O28, C22, C25, O12, C24, C27, C11, C18, C3, C26, S6, C9, C1, C13, O8


27
C11H11F3O2
H -1.671 -0.676 3.040
H 1.695 0.732 3.800
C 0.684 1.377 -0.731
H 0.140 2.611 -2.404
H 2.096 0.513 1.363
H -1.515 -0.738 1.284
C -0.422 0.563 -2.700
H 1.598 -1.175 1.267
C -0.989 0.786 -4.069
H 1.121 2.197 -0.176
H -0.179 1.112 2.200
C 0.123 -0.951 -0.914
O 0.643 -0.840 4.469
F -2.140 0.124 -4.243
C 0.892 -0.008 3.628
H 0.112 -1.947 -0.491
C 0.685 0.096 -0.183
C -0.980 -0.881 2.219
C 0.135 1.615 -1.986
F -1.233 2.077 -4.311
C -0.428 -0.723 -2.168
C 1.244 -0.148 1.191
C 0.194 0.085 2.296
H -0.226 -2.395 3.129
F -0.154 0.360 -5.028
H -0.865 -1.537 -2.728
O -0.560 -2.232 2.242

Bonds of each atom but hydrogen, with their lengths:
C3: H10 1.082, C17 1.393, C19 1.390
C7: C9 1.498, C19 1.388, C21 1.392
C9: C7 1.498, F14 1.339, F20 1.336, F25 1.341
C12: H16 1.082, C17 1.395, C21 1.389
O13: C15 1.209
F14: C9 1.339
C15: H2 1.105, O13 1.209, C23 1.507
C17: C3 1.393, C12 1.395, C22 1.503
C18: H1 1.092, H6 1.087, C23 1.522, O27 1.415
C19: C3 1.390, H4 1.080, C7 1.388
F20: C9 1.336
C21: C7 1.392, C12 1.389, H26 1.080
C22: H5 1.092, H8 1.089, C17 1.503, C23 1.542
C23: H11 1.097, C15 1.507, C18 1.522, C22 1.542
F25: C9 1.341
O27: C18 1.415, H24 0.962

Double bond: O13=C15
Aromatic bonds: C3:C17, C3:C19, C7:C19, C7:C21, C12:C17, C12:C21

SMILES: O=C[C@H](CO)Cc1ccc(C(F)(F)F)cc1

Atoms in the order of the SMILES: O13, C15, C23, C18, O27, C22, C17, C3, C19, C7, C9, F25, F14, F20, C21, C12


18
C5H8BFO2S
S 0.403 1.450 0.700
C 0.050 2.065 -0.902
H 0.666 -2.467 -1.860
B -0.626 -0.761 2.072
H -0.991 -1.677 -1.642
H 1.520 -1.253 0.068
C -0.341 -0.210 0.594
F 0.818 2.837 -2.952
H -0.409 -2.608 1.544
H -0.973 2.295 -1.172
H -0.886 0.989 2.855
C 1.044 2.294 -1.751
H -1.326 -0.086 0.129
C 0.486 -1.130 -0.241
O -0.922 0.062 3.105
O -0.630 -2.094 2.322
C 0.030 -1.796 -1.303
H 2.087 2.089 -1.563

Bonds of each atom but hydrogen, with their lengths:
S1: C2 1.752, C7 1.822
C2: S1 1.752, H10 1.083, C12 1.327
B4: C7 1.603, O15 1.354, O16 1.356
C7: S1 1.822, B4 1.603, H13 1.096, C14 1.492
F8: C12 1.337
C12: C2 1.327, F8 1.337, H18 1.079
C14: H6 1.086, C7 1.492, C17 1.334
O15: B4 1.354, H11 0.961
O16: B4 1.356, H9 0.958
C17: H3 1.079, H5 1.082, C14 1.334

Double bonds: C2=C12, C14=C17

SMILES: C=C[C@H](S/C=C/F)B(O)O

Atoms in the order of the SMILES: C17, C14, C7, S1, C2, C12, F8, B4, O16, O15


22
C7H10O4S
H -1.906 -2.434 2.144
H -1.963 2.350 0.497
S 0.083 -0.211 -2.303
H -0.134 -2.417 2.369
C -0.328 1.810 -0.641
O 1.036 -0.353 1.372
C -0.293 1.602 1.811
H 1.598 -1.955 -2.269
H 2.426 -0.382 -2.409
H -0.967 1.820 2.635
H 0.648 2.126 1.956
C -0.970 -2.002 1.811
H -0.827 -2.164 0.746
H 1.761 -0.908 -0.819
O -0.921 -0.848 -1.502
O -1.087 -0.594 2.067
H 0.915 2.092 -2.338
C 1.641 -0.933 -1.899
C 0.282 1.455 -1.737
C -0.010 0.121 1.742
C -0.942 1.992 0.496
O -0.043 -0.168 -3.729

Bonds of each atom but hydrogen, with their lengths:
S3: O15 1.434, C18 1.764, C19 1.771, O22 1.432
C5: C19 1.304, C21 1.305
O6: C20 1.207
C7: H10 1.087, H11 1.087, C20 1.509, C21 1.517
C12: H1 1.083, H4 1.087, H13 1.087, O16 1.436
O15: S3 1.434
O16: C12 1.436, C20 1.333
C18: S3 1.764, H8 1.088, H9 1.086, H14 1.087
C19: S3 1.771, C5 1.304, H17 1.081
C20: O6 1.207, C7 1.509, O16 1.333
C21: H2 1.082, C5 1.305, C7 1.517
O22: S3 1.432

Double bonds: S3=O15, S3=O22, C5=C19, C5=C21, O6=C20

SMILES: COC(=O)CC=C=CS(C)(=O)=O

Atoms in the order of the SMILES: C12, O16, C20, O6, C7, C21, C5, C19, S3, C18, O15, O22


20
C8H11Cl
C -2.125 -0.192 -1.576
H -2.807 0.379 -2.187
C 2.708 1.220 0.600
H 1.544 -0.055 1.986
H 2.756 -0.479 -0.825
H -2.120 -2.094 -0.442
C 0.359 0.290 0.203
H -3.769 -1.327 -0.583
C -2.699 -1.201 -0.620
C 2.865 -0.219 0.217
Cl -1.110 -0.342 2.356
H 0.427 0.555 -0.846
C 1.622 0.229 0.949
H -2.848 0.812 0.253
H -1.186 -0.436 -2.046
H 3.309 1.602 1.410
C -2.123 0.091 -0.101
H 3.574 -0.817 0.767
C -0.868 0.057 0.673
H 2.491 1.930 -0.184

Bonds of each atom but hydrogen, with their lengths:
C1: H2 1.079, C9 1.504, H15 1.078, C17 1.502
C3: C10 1.497, C13 1.511, H16 1.079, H20 1.080
C7: H12 1.084, C13 1.468, C19 1.334
C9: C1 1.504, H6 1.079, H8 1.078, C17 1.507
C10: C3 1.497, H5 1.079, C13 1.510, H18 1.078
Cl11: C19 1.746
C13: C3 1.511, H4 1.078, C7 1.468, C10 1.510
C17: C1 1.502, C9 1.507, H14 1.082, C19 1.475
C19: C7 1.334, Cl11 1.746, C17 1.475

Double bond: C7=C19

SMILES: Cl/C(=C\C1CC1)C1CC1

Atoms in the order of the SMILES: Cl11, C19, C7, C13, C3, C10, C17, C1, C9


22
C8H11NO2
O 1.096 -0.180 -1.852
N -0.864 0.065 1.104
H -1.742 -2.369 -0.194
H 1.117 -1.652 -3.316
H -0.355 1.076 3.343
C 0.912 -1.533 -2.249
C -0.476 -2.058 -1.922
H -1.218 -1.580 -2.563
H -0.053 -2.132 0.208
C 0.428 2.916 2.663
H 0.378 0.336 -2.229
H 1.665 -2.098 -1.700
H 1.356 1.060 2.912
O -1.692 0.373 -1.012
C -0.845 -1.809 -0.468
C 0.377 1.457 2.632
H 0.492 5.181 2.654
C 0.463 4.120 2.652
C 0.030 0.950 1.262
H -0.502 -3.127 -2.137
H 0.590 1.359 0.419
C -1.155 -0.353 -0.206

Bonds of each atom but hydrogen, with their lengths:
O1: C6 1.422, H11 0.961
N2: C19 1.268, C22 1.406
C6: O1 1.422, H4 1.093, C7 1.520, H12 1.090
C7: C6 1.520, H8 1.091, C15 1.521, H20 1.091
C10: C16 1.460, C18 1.205
O14: C22 1.210
C15: H3 1.092, C7 1.521, H9 1.090, C22 1.512
C16: H5 1.089, C10 1.460, H13 1.093, C19 1.501
C18: C10 1.205, H17 1.061
C19: N2 1.268, C16 1.501, H21 1.092
C22: N2 1.406, O14 1.210, C15 1.512

Double bonds: N2=C19, O14=C22
Triple bond: C10#C18

SMILES: C#CC/C=N/C(=O)CCCO

Atoms in the order of the SMILES: C18, C10, C16, C19, N2, C22, O14, C15, C7, C6, O1